Electron affinities of radicals, calculated (isolated molecules, 298.15 K, machine-learned potential, ±0.02 eV)

radical: anion, electron affinity (eV)
- N[C](S)C(=O)OCc1ccccc1: N[C-](S)C(=O)OCc1ccccc1, 1.457
- CSN1CC(c2ccccc2)[CH]C1=O: CSN1CC(c2ccccc2)[CH-]C1=O, 2.005
- COC(=O)C(O)C(=O)[CH]NC(C)=O: COC(=O)C(O)C(=O)[CH-]NC(C)=O, 2.149
- [CH2]C(=O)NCC(=O)C(O)C(=O)OC: [CH2-]C(=O)NCC(=O)C(O)C(=O)OC, 2.401
- NC([S])C(=O)OCc1ccccc1: NC([S-])C(=O)OCc1ccccc1, 2.614
- COC(=O)[C](O)C(=O)CNC(C)=O: COC(=O)[C-](O)C(=O)CNC(C)=O, 2.684
- NC(=O)CC(=O)O[O]: NC(=O)CC(=O)O[O-], 2.942
- NC(=O)[CH]C(=O)OO: NC(=O)[CH-]C(=O)OO, 3.181
- [NH]C(=O)CC(=O)OO: [NH-]C(=O)CC(=O)OO, 3.932